## Reaction energies, computed (gas phase, 298.15 K, machine-learned potential, ±0.7 kcal/mol)

reaction                                                                        type                                             heat of reaction (kcal/mol)  ΔG (kcal/mol)
CSc1cc(N(C)C)[nH]n1 + O[N+](=O)[O-] -> CSc1n[nH]c(N(C)C)c1[N+](=O)[O-] + O      nitration of the aromatic ring with nitric acid  -28.2                        -25.7
CSc1cc(N(C)C)[nH]n1 + ClCl -> CN(C)c1cc(SCCl)n[nH]1 + Cl                        chlorination of a saturated carbon               -26.3                        -25.5
CSc1cc(NC(C)=O)[nH]n1 + O[N+](=O)[O-] -> CSc1n[nH]c(NC(C)=O)c1[N+](=O)[O-] + O  nitration of the aromatic ring with nitric acid  -34.4                        -32.1
CSc1cc(NC(C)=O)[nH]n1 + C -> CC + CSc1cc(NC=O)[nH]n1                            exchange of groups with methane                  9.4                          9.2